Calculated conformers of COc1ccc(C/N=C/CO)cc1 (isolated molecules, atoms numbered as in the SMILES, hydrogens last, from a machine-learned potential, ±0.4 kJ/mol)

| conformer | shape | ΔE (kJ/mol) |
| --- | --- | --- |
| 1 | C1-O2-C3-C4 -1°; C5-C6-C7-N8 120°; C6-C7-N8-C9 -120°; N8-C9-C10-O11 0°; C9-C10-O11-H24 -2°; hydrogen bond O11-H···N8 2.04 Å | 0.0 |
| 2 | C1-O2-C3-C4 -180°; C5-C6-C7-N8 87°; C6-C7-N8-C9 -116°; N8-C9-C10-O11 0°; C9-C10-O11-H24 -2°; hydrogen bond O11-H···N8 2.03 Å | 0.3 |
| 3 | C1-O2-C3-C4 -179°; C5-C6-C7-N8 125°; C6-C7-N8-C9 -120°; N8-C9-C10-O11 1°; C9-C10-O11-H24 -2°; hydrogen bond O11-H···N8 2.04 Å | 0.5 |
| 4 | C1-O2-C3-C4 179°; C5-C6-C7-N8 -142°; C6-C7-N8-C9 122°; N8-C9-C10-O11 0°; C9-C10-O11-H24 0°; hydrogen bond O11-H···N8 2.03 Å | 0.9 |
| 5 | C1-O2-C3-C4 180°; C5-C6-C7-N8 -49°; C6-C7-N8-C9 177°; N8-C9-C10-O11 0°; C9-C10-O11-H24 -1°; hydrogen bond O11-H···N8 2.03 Å | 8.2 |